# Conformers, computed (gas phase, atoms numbered as in the SMILES, hydrogens last, ±0.4 kJ/mol)

## C[S@](=O)CS

conformer: shape, relative energy (kJ/mol)
1: C1-S2-C4-S5 68°; S2-C4-S5-H11 41°, 0.00
2: C1-S2-C4-S5 172°; S2-C4-S5-H11 -53°, 5.42
3: C1-S2-C4-S5 -71°; S2-C4-S5-H11 -66°, 5.47
4: C1-S2-C4-S5 -70°; S2-C4-S5-H11 84°, 8.46
5: C1-S2-C4-S5 180°; S2-C4-S5-H11 73°, 14.64

## CSCS

1: C1-S2-C3-S4 -64°; S2-C3-S4-H10 -59°, 0.00
2: C1-S2-C3-S4 -65°; S2-C3-S4-H10 79°, 4.71
3: C1-S2-C3-S4 72°; S2-C3-S4-H10 -164°, 5.27
4: C1-S2-C3-S4 177°; S2-C3-S4-H10 -64°, 6.58
5: C1-S2-C3-S4 179°; S2-C3-S4-H10 180°, 16.18